# Computed reaction thermochemistry (isolated molecules, 298.15 K, from a machine-learned potential, ±0.8 kcal/mol)

reaction	type	reaction enthalpy (kcal/mol)
COC(=O)CC(CCC=O)C(F)(F)F + methane (C) → CCC(=O)OC + O=CCCCC(F)(F)F	exchange of groups with methane	2.3
COC(=O)CC(CCC=O)C(F)(F)F + hydrogen peroxide (OO) → COC(=O)CC(CCC(=O)O)C(F)(F)F + water (O)	oxidation of the C(=O)-H group with hydrogen peroxide	-88.8
COC(=O)CC(CCSC)OC(C)=O + chlorine (ClCl) → COC(=O)CC(OC(C)=O)C(Cl)CSC + hydrogen chloride (Cl)	chlorination of a saturated carbon	-26.6
COC(=O)CC(CCSC)OC(C)=O + water (O) → acetic acid (CC(=O)O) + COC(=O)CC(O)CCSC	hydrolysis of the C(=O)-O bond	1.4